**Reaction enthalpies from bond strengths, calculated (gas phase, 298.15 K, bond dissociation enthalpies in kJ/mol, ±2 kJ/mol)**

CN=C(CC(N)=O)OC + [H][H] → CN=COC + CC(N)=O
Broken: C-C in CN=C(CC(N)=O)OC 379, H-H in [H][H] 435
Formed: C-H in CN=COC 428, C-H in CC(N)=O 412
ΔH = 814 - 840 = -26 kJ/mol